Calculated conformers (isolated molecules, atoms numbered as in the SMILES, hydrogens last, ±0.1 kcal/mol)

NS(=O)(=O)c1cc2ccccc2cn1:

| conformer | shape | ΔE (kcal/mol) |
| --- | --- | --- |
| 1 | H15-N1-S2-O3 15°; N1-S2-C5-C6 -124° | 0.00 |
| 2 | H15-N1-S2-O3 129°; N1-S2-C5-C6 0° | 2.57 |

NS(=O)(=O)c1cc2cccnc2cn1:

| conformer | shape | ΔE (kcal/mol) |
| --- | --- | --- |
| 1 | H15-N1-S2-O3 -11°; N1-S2-C5-C6 124° | 0.00 |
| 2 | H15-N1-S2-O3 -3°; N1-S2-C5-C6 0° | 2.77 |

NS(=O)(=O)c1cc2nnoc2cn1:

| conformer | shape | ΔE (kcal/mol) |
| --- | --- | --- |
| 1 | H14-N1-S2-O3 -177°; N1-S2-C5-C6 -133° | 0.00 |
| 2 | H14-N1-S2-O3 8°; N1-S2-C5-C6 -122° | 0.82 |
| 3 | H14-N1-S2-O3 130°; N1-S2-C5-C6 0° | 3.14 |

NS(=O)(=O)c1cc2nnsc2cc1Cc1csnn1:

| conformer | shape | ΔE (kcal/mol) |
| --- | --- | --- |
| 1 | H20-N1-S2-O3 170°; N1-S2-C5-C6 103°; C12-C13-C14-C15 -79°; C13-C14-C15-C16 108°; hydrogen bond N1-H···N19 2.03 Å | 0.00 |
| 2 | H20-N1-S2-O3 23°; N1-S2-C5-C6 115°; C12-C13-C14-C15 73°; C13-C14-C15-C16 92° | 1.09 |
| 3 | H20-N1-S2-O3 -129°; N1-S2-C5-C6 -2°; C12-C13-C14-C15 72°; C13-C14-C15-C16 95° | 1.38 |
| 4 | H20-N1-S2-O3 124°; N1-S2-C5-C6 135°; C12-C13-C14-C15 119°; C13-C14-C15-C16 -55°; hydrogen bond N1-H···N19 2.17 Å | 2.18 |

NS(=O)(=O)c1cc[nH]c1C(=O)Nc1ccoc1:

| conformer | shape | ΔE (kcal/mol) |
| --- | --- | --- |
| 1 | H18-N1-S2-O3 -180°; N1-S2-C5-C6 102°; N8-C9-C10-O11 -10°; C9-C10-N12-C13 180°; C10-N12-C13-C14 178°; hydrogen bond N12-H···O4 1.84 Å | 0.00 |
| 2 | H18-N1-S2-O3 -34°; N1-S2-C5-C6 -105°; N8-C9-C10-O11 10°; C9-C10-N12-C13 -179°; C10-N12-C13-C14 -178°; hydrogen bond N12-H···O3 1.86 Å | 0.62 |
| 3 | H18-N1-S2-O3 -31°; N1-S2-C5-C6 -106°; N8-C9-C10-O11 10°; C9-C10-N12-C13 180°; C10-N12-C13-C14 9°; hydrogen bond N12-H···O3 1.86 Å | 2.23 |

NS(=O)(=O)c1ccc(Br)cc1:

| conformer | shape | ΔE (kcal/mol) |
| --- | --- | --- |
| 1 | H12-N1-S2-O3 3°; N1-S2-C5-C6 90° | 0.00 |
| 2 | H12-N1-S2-O3 179°; N1-S2-C5-C6 88° | 0.11 |